**Computed reaction enthalpies from bond strengths (gas phase, 298.15 K, bond dissociation enthalpies in kcal/mol, ±0.6 kcal/mol)**

O=C(O)COC(=S)Cc1ccc(C(F)(F)F)cc1 + water, O → OC(=S)Cc1ccc(C(F)(F)F)cc1 + O=C(O)CO: ΔH 1.0 kcal/mol
  broken: C-O in O=C(O)COC(=S)Cc1ccc(C(F)(F)F)cc1 96.6, O-H in water, O 118.6
  formed: C-O in OC(=S)Cc1ccc(C(F)(F)F)cc1 105.1, O-H in O=C(O)CO 109.1

CC(=O)C=CC(C)C + chlorine, ClCl → hydrogen chloride, Cl + CC(=O)C=CC(C)CCl: ΔH -28.1 kcal/mol
  broken: H-C in CC(=O)C=CC(C)C 102.0, Cl-Cl in chlorine, ClCl 57.8
  formed: H-Cl in hydrogen chloride, Cl 103.0, C-Cl in CC(=O)C=CC(C)CCl 84.9

CC(=O)c1cc([N+](=O)[O-])ccn1 + methane, C → ethane, CC + O=Cc1cc([N+](=O)[O-])ccn1: ΔH 10.3 kcal/mol
  broken: C-C in CC(=O)c1cc([N+](=O)[O-])ccn1 89.5, C-H in methane, C 104.7
  formed: C-C in ethane, CC 90.0, C-H in O=Cc1cc([N+](=O)[O-])ccn1 93.9

Oc1cc(Cc2ccccc2)on1 + chloromethane, CCl → ethylbenzene, CCc1ccccc1 + Oc1cc(Cl)on1: ΔH 5.3 kcal/mol
  broken: C-C in Oc1cc(Cc2ccccc2)on1 98.7, C-Cl in chloromethane, CCl 83.6
  formed: C-C in ethylbenzene, CCc1ccccc1 77.5, C-Cl in Oc1cc(Cl)on1 99.5

COCC(O)CN + hydrogen sulfide, S → NCS + COCCO: ΔH 7.2 kcal/mol
  broken: C-C in COCC(O)CN 80.5, S-H in hydrogen sulfide, S 90.9
  formed: C-S in NCS 69.1, C-H in COCCO 95.1